**Effects of one substituent (calculated, isolated molecules, 298.15 K, ±2 kJ/mol)**

Bond dissociation enthalpy

substituent	molecule	product	bond dissociation enthalpy (kJ/mol)
phenyl	CC(Cc1ccccc1)[N+](=O)[O-]	C[CH][N+](=O)[O-] + [CH2]c1ccccc1	314.5
methoxycarbonyl	COC(=O)CC(C)[N+](=O)[O-]	[CH2]C(=O)OC + C[CH][N+](=O)[O-]	346.9
bromo	CC(CBr)[N+](=O)[O-]	C[CH][N+](=O)[O-] + [CH2]Br	353.9
cyclopropyl	CC(CC1CC1)[N+](=O)[O-]	C[CH][N+](=O)[O-] + [CH2]C1CC1	355.2
tert-butyl	CC(CC(C)(C)C)[N+](=O)[O-]	C[CH][N+](=O)[O-] + [CH2]C(C)(C)C	361.5

Deprotonation enthalpy

substituent	molecule	product	deprotonation enthalpy (kJ/mol)
nitro	CC(C)(C)c1cccc(NC[N+](=O)[O-])c1	CC(C)(C)c1cccc(N[CH-][N+](=O)[O-])c1	1459.1
formyl	CC(C)(C)c1cccc(NCC=O)c1	CC(C)(C)c1cccc(N[CH-]C=O)c1	1472.5
acetyl	CC(=O)CNc1cccc(C(C)(C)C)c1	CC(=O)[CH-]Nc1cccc(C(C)(C)C)c1	1484.1
methylsulfonyl	CC(C)(C)c1cccc(NCS(C)(=O)=O)c1	CC(C)(C)c1cccc(N[CH-]S(C)(=O)=O)c1	1504.0
cyano	CC(C)(C)c1cccc(NCC#N)c1	CC(C)(C)c1cccc(N[CH-]C#N)c1	1516.0